Computed conformers of c1ccc2cc(SC[C@@H]3C[C@H]4CCCC[C@H]4CO3)ccc2c1 (isolated molecules, atoms numbered as in the SMILES, hydrogens last, ±0.004 eV)

| conformer | shape | relative energy (eV) |
| --- | --- | --- |
| 1 | C5-C6-S7-C8 10°; C6-S7-C8-C9 166°; S7-C8-C9-C10 -179° | 0.000 |
| 2 | C5-C6-S7-C8 70°; C6-S7-C8-C9 67°; S7-C8-C9-C10 -170° | 0.012 |
| 3 | C5-C6-S7-C8 128°; C6-S7-C8-C9 -54°; S7-C8-C9-C10 -57° | 0.017 |
| 4 | C5-C6-S7-C8 -72°; C6-S7-C8-C9 -77°; S7-C8-C9-C10 -171° | 0.027 |
| 5 | C5-C6-S7-C8 -158°; C6-S7-C8-C9 171°; S7-C8-C9-C10 -71° | 0.037 |